# Conformers, calculated (gas phase, atoms numbered as in the SMILES, hydrogens last, machine-learned potential, ±0.1 kcal/mol)

## C/N=C(\CC(F)F)C1CC1

conformer: shape | relative energy (kcal/mol)
1: N2-C3-C4-C5 102°; C3-C4-C5-F6 176°; N2-C3-C8-C9 11° | 0.00
2: N2-C3-C4-C5 93°; C3-C4-C5-F6 -60°; N2-C3-C8-C9 44° | 0.73
3: N2-C3-C4-C5 -97°; C3-C4-C5-F6 -59°; N2-C3-C8-C9 33° | 0.74
4: N2-C3-C4-C5 -98°; C3-C4-C5-F6 -60°; N2-C3-C8-C9 33° | 0.77

## FC(F)[C@H]1C[N@]1C(F)F

1: F1-C2-C4-C5 -155°; C5-N6-C7-F8 -32° | 0.00
2: F1-C2-C4-C5 98°; C5-N6-C7-F8 -34° | 1.12
3: F1-C2-C4-C5 -25°; C5-N6-C7-F8 -152° | 1.82
4: F1-C2-C4-C5 104°; C5-N6-C7-F8 90° | 2.11
5: F1-C2-C4-C5 -145°; C5-N6-C7-F8 -155° | 3.52

## C=C/C=C(/C#N)C(=O)CC(C)=O

1: C1-C2-C3-C4 179°; C3-C4-C7-O8 -8°; C4-C7-C9-C10 -65°; C7-C9-C10-C11 160° | 0.00
2: C1-C2-C3-C4 -180°; C3-C4-C7-O8 12°; C4-C7-C9-C10 177°; C7-C9-C10-C11 77° | 1.40